Computed enthalpies of homolysis of O=C1CC(S)CCN1 (isolated molecules, 298.15 K, ±0.5 kcal/mol)

bond,radicals formed,enthalpy of homolysis (kcal/mol)
C-S,O=C1C[CH]CCN1 + [SH] (sulfanyl radical),73.8
S-H,O=C1CC([S])CCN1 + [H] (hydrogen atom),87.9
C-H,O=C1CC(S)C[CH]N1 + [H] (hydrogen atom),91.0
C-H,O=C1C[C](S)CCN1 + [H] (hydrogen atom),92.8
C-H,O=C1[CH]C(S)CCN1 + [H] (hydrogen atom),94.2
C-H,O=C1CC(S)[CH]CN1 + [H] (hydrogen atom),98.7
N-H,O=C1CC(S)CC[N]1 + [H] (hydrogen atom),108.0